Electron affinities of radicals (computed, isolated molecules, 298.15 K, from a machine-learned potential, ±0.5 kcal/mol)

radical                          anion                            electron affinity (kcal/mol)
CN(C)C(C)(C)C[S]                 CN(C)C(C)(C)C[S-]                48.1
CN(C)c1cc(C[O])[nH]n1            CN(C)c1cc(C[O-])[nH]n1           58.2
CN(C)C1=N[N]C(CO)=C1             CN(C)c1cc(CO)[n-]n1              55.6
Cc1ccc2c(c1)[N]C=C2C#N           Cc1ccc2c(C#N)c[n-]c2c1           72.9
CC(C)(C)c1cccc2c1[N]C(C1CC1)=C2  CC(C)(C)c1cccc2cc(C3CC3)[n-]c12  57.4
O=C1C=CC=C[C]1C1CC1              O=c1cccc[c-]1C1CC1               50.5
C=CC1[CH]C(=O)N(CN)C1            C=CC1[CH-]C(=O)N(CN)C1           41.7
C=CC1CC(=O)N(C[NH])C1            C=CC1CC(=O)N(C[NH-])C1           33.4
[C]#CC1CC(C2CC2)OC1=O            [C-]#CC1CC(C2CC2)OC1=O           78.3
C#C[C]1CC(C2CC2)OC1=O            C#C[C-]1CC(C2CC2)OC1=O           48.3